Enthalpies of homolysis of [N-]=[N+]=Nc1cccc(CC=O)c1, calculated (isolated molecules, 298.15 K, ±2 kJ/mol):

| bond | radicals formed | enthalpy of homolysis (kJ/mol) |
| --- | --- | --- |
| C-C | [CH2]c1cccc(N=[N+]=[N-])c1 + [CH]=O | 296.1 |
| C-H | [N-]=[N+]=Nc1cccc([CH]C=O)c1 + [H] | 344.9 |
| C-N | [N]=[N+]=[N-] + O=CCc1c[c]ccc1 | 370.0 |
| C-H | [N-]=[N+]=Nc1cccc(C[C]=O)c1 + [H] | 376.1 |
| C-C | [N-]=[N+]=Nc1c[c]ccc1 + [CH2]C=O | 399.2 |
| C-H | [N-]=[N+]=Nc1c[c]cc(CC=O)c1 + [H] | 472.7 |
| C-H | [N-]=[N+]=Nc1cc[c]c(CC=O)c1 + [H] | 476.1 |
| C-H | [N-]=[N+]=Nc1[c]ccc(CC=O)c1 + [H] | 477.2 |
| C-H | [N-]=[N+]=Nc1[c]c(CC=O)ccc1 + [H] | 481.1 |